## Enthalpies of isomers (calculated, isolated molecules, 298.15 K)

### C8H7NO2 (±0.5 kcal/mol)

isomer: enthalpy above the lowest of these (kcal/mol)
Cc1cc(C=O)nc(C=O)c1: 0.0
N#Cc1oc(C2CC2)cc1O: 35.0
C#C/C(O)=C/C(=O)CCC#N: 41.2
C#Cc1ncccc1OCO: 45.2
C#C[C@H](Cc1ccco1)N=O: 101.9

### C9H17NSSi (±0.2 kcal/mol)

C[Si](C)(C)[C@H]1CCCS[C@H]1C#N: 0.0
C[Si](C)(C)[C@H]1CCCS[C@@H]1C#N: 1.9

### C11H22SSi (±0.2 kcal/mol)

C[Si](C)(C)[C@H]1CCC[C@H]2SCC[C@@H]21: 0.0
C[Si](C)(C)[C@H]1CCC[C@H]2SCC[C@H]21: 0.6
C[Si](C)(C)[C@H]1CCC[C@@H]2SCC[C@H]12: 1.1
C[Si](C)(C)[C@H]1CCC[C@@H]2SCC[C@@H]12: 2.4

### C7H13N5O4S (±0.7 kcal/mol)

CN[C@H](C(N)=O)c1c(S(=O)(=O)NC)n[nH]c1O: 0.0
CC(=O)N(O)c1cn[nH]c1NNCS(C)(=O)=O: 68.0